## Bond dissociation enthalpy by substituent (calculated, isolated molecules, 298.15 K, ±3 kJ/mol)

| substituent | molecule | product | bond dissociation enthalpy (kJ/mol) |
| --- | --- | --- | --- |
| 4-(trifluoromethyl)phenyl | O=CC=C=Cc1ccc(C(F)(F)F)cc1 | O=CC=C=[C]c1ccc(C(F)(F)F)cc1 + [H] | 352.9 |
| methyl | CC=C=CC=O | C[C]=C=CC=O + [H] | 354.5 |
| aminomethyl | NCC=C=CC=O | NC[C]=C=CC=O + [H] | 362.5 |
| acetamido | CC(=O)NC=C=CC=O | CC(=O)N[C]=C=CC=O + [H] | 368.0 |
| H | C=C=CC=O | [CH]=C=CC=O + [H] | 370.9 |
| fluoro | O=CC=C=CF | O=CC=C=[C]F + [H] | 414.9 |